Calculated vibrations (gas phase, harmonic):

O=C(O)c1ncc(/N=N/c2cccnc2)nn1, C9H6N6O2

Harmonic vibrations (cm^-1): 20, 36, 61, 80, 85, 135, 179, 210, 269, 302, 332, 398, 403, 415, 473, 504, 560, 579, 599, 633, 653, 696, 712, 713, 733, 792, 828, 849, 866, 926, 952, 983, 992, 1015, 1040, 1055, 1062, 1126, 1126, 1185, 1213, 1220, 1266, 1279, 1298, 1350, 1358, 1392, 1453, 1458, 1499, 1528, 1575, 1587, 1620, 1633, 1858, 3182, 3185, 3208, 3214, 3223, 3658
Zero-point energy: 4.267 eV
Entropy at 298.15 K (vibrations below 60 cm^-1 counted as 60): 490.7 J/(mol K)
Rotational constants (GHz): 2.286, 0.164, 0.154

Nc1ccc(COC(=O)/C=C\C=O)cc1, C11H11NO3

Harmonic vibrations (cm^-1): 11, 31, 49, 73, 97, 119, 142, 223, 245, 290, 296, 333, 351, 372, 406, 418, 443, 491, 567, 609, 636, 652, 668, 735, 747, 789, 830, 845, 850, 863, 888, 957, 977, 985, 1011, 1022, 1032, 1035, 1093, 1100, 1146, 1199, 1224, 1231, 1252, 1291, 1311, 1352, 1361, 1378, 1402, 1444, 1476, 1496, 1563, 1634, 1658, 1675, 1676, 1731, 1774, 3068, 3090, 3152, 3168, 3175, 3177, 3185, 3201, 3201, 3571, 3675
Zero-point energy: 5.531 eV
Entropy at 298.15 K (vibrations below 60 cm^-1 counted as 60): 501.0 J/(mol K)
Rotational constants (GHz): 1.139, 0.266, 0.240

CC(C)(CF)Cc1ccccc1, C11H15F

Harmonic vibrations (cm^-1): 43, 74, 94, 145, 211, 228, 252, 267, 292, 318, 360, 382, 415, 432, 505, 522, 610, 629, 715, 739, 801, 836, 865, 902, 926, 937, 944, 962, 992, 1006, 1011, 1019, 1051, 1052, 1064, 1101, 1164, 1175, 1201, 1222, 1237, 1255, 1300, 1314, 1340, 1366, 1367, 1402, 1412, 1431, 1485, 1488, 1495, 1497, 1508, 1517, 1522, 1533, 1631, 1654, 3029, 3031, 3037, 3051, 3090, 3102, 3105, 3109, 3114, 3122, 3169, 3174, 3186, 3194, 3206
Zero-point energy: 6.381 eV
Entropy at 298.15 K (vibrations below 60 cm^-1 counted as 60): 442.5 J/(mol K)
Rotational constants (GHz): 1.723, 0.614, 0.516

CP(C)[C@H]1C(=O)NC(=O)[C@H]1c1ccc(F)cc1, C12H13FNO2P

Harmonic vibrations (cm^-1): 32, 46, 63, 75, 121, 141, 151, 179, 198, 204, 214, 247, 260, 275, 292, 372, 408, 424, 428, 490, 532, 562, 583, 638, 647, 650, 668, 697, 717, 726, 743, 766, 824, 829, 840, 850, 867, 872, 916, 929, 953, 964, 974, 975, 1036, 1047, 1116, 1153, 1182, 1184, 1215, 1224, 1270, 1292, 1311, 1321, 1327, 1337, 1350, 1368, 1378, 1452, 1463, 1464, 1473, 1481, 1556, 1643, 1660, 1794, 1837, 3026, 3028, 3032, 3074, 3110, 3115, 3145, 3155, 3176, 3203, 3218, 3219, 3626
Zero-point energy: 6.286 eV
Entropy at 298.15 K (vibrations below 60 cm^-1 counted as 60): 534.7 J/(mol K)
Rotational constants (GHz): 0.734, 0.300, 0.241

C#C/C=C/N[C@H](C=C)C1CCC1, C11H15N

Harmonic vibrations (cm^-1): 40, 75, 88, 94, 128, 148, 169, 189, 217, 306, 338, 370, 395, 408, 469, 492, 558, 571, 612, 660, 688, 700, 789, 794, 827, 910, 914, 940, 949, 960, 965, 994, 1003, 1019, 1055, 1066, 1112, 1151, 1178, 1207, 1231, 1254, 1260, 1267, 1277, 1295, 1305, 1320, 1327, 1345, 1374, 1392, 1444, 1483, 1491, 1518, 1521, 1686, 1697, 2152, 2949, 3045, 3052, 3057, 3072, 3112, 3121, 3136, 3147, 3159, 3186, 3194, 3248, 3466, 3634
Zero-point energy: 6.309 eV
Entropy at 298.15 K (vibrations below 60 cm^-1 counted as 60): 470.2 J/(mol K)
Rotational constants (GHz): 1.815, 0.442, 0.389